**Computed effects of one substituent (isolated molecules, 298.15 K, ±0.5 kcal/mol)**

**Bond dissociation enthalpy**

substituent	molecule	product	bond dissociation enthalpy (kcal/mol)
H	3-methoxypyridine (COc1cccnc1)	COc1cc[c]nc1 + [H]	108.0
dimethoxyphosphoryl	COc1cccnc1P(=O)(OC)OC	COc1cc[c]nc1P(=O)(OC)OC + [H]	108.6
amino	COc1cccnc1N	COc1cc[c]nc1N + [H]	108.8
propargyl	C#CCc1ncccc1OC	C#CCc1n[c]ccc1OC + [H]	108.8
methylthio	COc1cccnc1SC	COc1cc[c]nc1SC + [H]	108.9

substituent	molecule	product	bond dissociation enthalpy (kcal/mol)
tert-butyl	CSc1cccc(C(=O)CC(C)(C)C)c1	CSc1[c]ccc(C(=O)CC(C)(C)C)c1 + [H]	112.8
hydroxymethyl	CSc1cccc(C(=O)CCO)c1	CSc1[c]ccc(C(=O)CCO)c1 + [H]	112.9
hydroxy	CSc1cccc(C(=O)CO)c1	CSc1[c]ccc(C(=O)CO)c1 + [H]	112.9
phenyl	CSc1cccc(C(=O)Cc2ccccc2)c1	CSc1[c]ccc(C(=O)Cc2ccccc2)c1 + [H]	113.1
methylsulfonyl	CSc1cccc(C(=O)CS(C)(=O)=O)c1	CSc1[c]ccc(C(=O)CS(C)(=O)=O)c1 + [H]	113.5

**Proton affinity**

substituent	molecule	product	proton affinity (kcal/mol)
nitro	O=[N+]([O-])COP(=O)(O)OP(=O)(O)O	O=[N+]([O-])COP(=O)(O)OP(O)(O)=[OH+]	202.5
bromo	O=P(O)(O)OP(=O)(O)OCBr	O=P(O)(OCBr)OP(O)(O)=[OH+]	202.8
methyl	CCOP(=O)(O)OP(=O)(O)O	CCOP(=O)(O)OP(O)(O)=[OH+]	203.4
methylthio	CSCOP(=O)(O)OP(=O)(O)O	CSCOP(=O)(O)OP(O)(O)=[OH+]	210.3
acetoxy	CC(=O)OCOP(=O)(O)OP(=O)(O)O	CC(=O)OCOP(=O)(O)OP(O)(O)=[OH+]	214.6